Computed tautomers (isolated molecules, 298.15 K, ±1.7 kJ/mol)

tautomer A,tautomer B,ΔH (A to B) (kJ/mol),ΔG (A to B) (kJ/mol),B at equilibrium (%)
CC(C)(C)c1cccc(C(=O)CC(F)(F)F)c1,CC(C)(C)c1cccc(C(O)=CC(F)(F)F)c1,37.6,37.9,<1
COC(=O)c1nnn[nH]1,COC(O)=C1N=NN=N1,106.8,109.0,<1
COC(=O)c1nnn[nH]1,COC(=O)c1nn[nH]n1,3.8,3.7,18
FC(F)(F)c1cn[nH]n1,FC(F)(F)c1c[nH]nn1,12.4,12.1,<1
FC(F)(F)c1cn[nH]n1,FC(F)(F)c1cnn[nH]1,21.7,21.3,<1
CC(=O)NCC=CCCl,C=C(O)NCC=CCCl,106.1,109.2,<1
CC(=O)NCC=CCCl,CC(O)=NCC=CCCl,54.4,55.9,<1